Bonds broken and formed (computed, isolated molecules, 298.15 K, bond dissociation enthalpies in kJ/mol, ±2 kJ/mol):

CN(CC(F)(F)F)C(=O)CBr + N -> CN + O=C(CBr)NCC(F)(F)F: ΔH 10.6 kJ/mol
  broken: C-N in CN(CC(F)(F)F)C(=O)CBr 377.2, N-H in N 448.6
  formed: C-N in CN 352.4, N-H in O=C(CBr)NCC(F)(F)F 462.8

CN(CC(F)(F)F)C(=O)CC=O + Br -> CBr + O=CCC(=O)NCC(F)(F)F: ΔH -15.6 kJ/mol
  broken: C-N in CN(CC(F)(F)F)C(=O)CC=O 382.2, Br-H in Br 364.7
  formed: C-Br in CBr 293.5, N-H in O=CCC(=O)NCC(F)(F)F 469.0